Conformers, computed (isolated molecules, atoms numbered as in the SMILES, hydrogens last, machine-learned potential, ±0.1 kcal/mol)

**Nc1cnnc2cc(B(O)OCO)ccc12**

conformer: shape, energy above the lowest (kcal/mol)
1: H17-N1-C2-C3 -153°; C7-C8-B9-O10 177°; C8-B9-O10-H21 170°; C8-B9-O11-C12 168°; B9-O11-C12-O13 57°; hydrogen bond O10-H···O13 2.05 Å, 0.00
2: H17-N1-C2-C3 -19°; C7-C8-B9-O10 -175°; C8-B9-O10-H21 -170°; C8-B9-O11-C12 -168°; B9-O11-C12-O13 -56°; hydrogen bond O10-H···O13 2.04 Å, 0.02
3: H17-N1-C2-C3 18°; C7-C8-B9-O10 -5°; C8-B9-O10-H21 168°; C8-B9-O11-C12 170°; B9-O11-C12-O13 57°; hydrogen bond O10-H···O13 2.07 Å, 0.42
4: H17-N1-C2-C3 -155°; C7-C8-B9-O10 151°; C8-B9-O10-H21 179°; C8-B9-O11-C12 -9°; B9-O11-C12-O13 -150°, 4.05
5: H17-N1-C2-C3 -18°; C7-C8-B9-O10 -123°; C8-B9-O10-H21 5°; C8-B9-O11-C12 18°; B9-O11-C12-O13 79°, 5.46

**Nc1cnncc1CNO**

1: H11-N1-C2-C3 -15°; C6-C7-C8-N9 125°; C7-C8-N9-O10 -75°; C8-N9-O10-H18 117°, 0.00
2: H11-N1-C2-C3 152°; C6-C7-C8-N9 -123°; C7-C8-N9-O10 172°; C8-N9-O10-H18 125°, 0.25
3: H11-N1-C2-C3 14°; C6-C7-C8-N9 -100°; C7-C8-N9-O10 -67°; C8-N9-O10-H18 -128°; hydrogen bond N1-H···O10 2.04 Å, 0.81
4: H11-N1-C2-C3 14°; C6-C7-C8-N9 -92°; C7-C8-N9-O10 -73°; C8-N9-O10-H18 126°; hydrogen bond N1-H···O10 2.15 Å, 0.90

**Nc1cnncc1NC(=O)N[C@H]1Cc2onnc2[C@@H]1B(O)O**

1: H23-N1-C2-C3 9°; C6-C7-N8-C9 -135°; C7-N8-C9-O10 3°; N8-C9-N11-C12 170°; C9-N11-C12-C13 178°; hydrogen bond N1-H···O10 2.01 Å, 0.00
2: H23-N1-C2-C3 -144°; C6-C7-N8-C9 131°; C7-N8-C9-O10 10°; N8-C9-N11-C12 169°; C9-N11-C12-C13 157°; hydrogen bond N1-H···O10 1.93 Å, 1.32
3: H23-N1-C2-C3 -17°; C6-C7-N8-C9 15°; C7-N8-C9-O10 -138°; N8-C9-N11-C12 30°; C9-N11-C12-C13 104°; hydrogen bond O22-H···N5 2.11 Å, 1.68
4: H23-N1-C2-C3 -161°; C6-C7-N8-C9 55°; C7-N8-C9-O10 -166°; N8-C9-N11-C12 -176°; C9-N11-C12-C13 74°, 4.61

**Nc1cnncc1SCB(O)O**

1: H13-N1-C2-C3 -18°; C6-C7-S8-C9 -120°; C7-S8-C9-B10 -105°; S8-C9-B10-O11 170°; C9-B10-O11-H19 178°, 0.00
2: H13-N1-C2-C3 -166°; C6-C7-S8-C9 82°; C7-S8-C9-B10 63°; S8-C9-B10-O11 -98°; C9-B10-O11-H19 -1°, 2.11
3: H13-N1-C2-C3 22°; C6-C7-S8-C9 103°; C7-S8-C9-B10 -43°; S8-C9-B10-O11 109°; C9-B10-O11-H19 -176°, 2.43
4: H13-N1-C2-C3 22°; C6-C7-S8-C9 108°; C7-S8-C9-B10 -62°; S8-C9-B10-O11 -84°; C9-B10-O11-H19 176°, 2.65
5: H13-N1-C2-C3 -22°; C6-C7-S8-C9 -108°; C7-S8-C9-B10 73°; S8-C9-B10-O11 -80°; C9-B10-O11-H19 1°, 2.92

**Nc1cnnn1C(/C=N/O)=C/n1cccc1**

1: H17-N1-C2-C3 19°; N5-N6-C7-C8 128°; N6-C7-C8-N9 135°; C8-N9-O10-H21 178°; C7-C11-N12-C13 -174°, 0.00
2: H17-N1-C2-C3 -18°; N5-N6-C7-C8 -125°; N6-C7-C8-N9 -143°; C8-N9-O10-H21 -178°; C7-C11-N12-C13 171°, 0.02
3: H17-N1-C2-C3 28°; N5-N6-C7-C8 -116°; N6-C7-C8-N9 -130°; C8-N9-O10-H21 -180°; C7-C11-N12-C13 172°, 0.34
4: H17-N1-C2-C3 23°; N5-N6-C7-C8 -58°; N6-C7-C8-N9 -136°; C8-N9-O10-H21 -179°; C7-C11-N12-C13 15°, 1.13

**Nc1cnnn1C(/C=N\O)=C/n1cccc1**

1: H17-N1-C2-C3 24°; N5-N6-C7-C8 119°; N6-C7-C8-N9 124°; C8-N9-O10-H21 178°; C7-C11-N12-C13 171°, 0.00
2: H17-N1-C2-C3 -134°; N5-N6-C7-C8 66°; N6-C7-C8-N9 52°; C8-N9-O10-H21 -177°; C7-C11-N12-C13 -162°, 0.17
3: H17-N1-C2-C3 167°; N5-N6-C7-C8 -103°; N6-C7-C8-N9 -122°; C8-N9-O10-H21 -177°; C7-C11-N12-C13 12°, 0.49